Computed enthalpies of homolysis (isolated molecules, 298.15 K, from a machine-learned potential, ±0.02 eV)

**C=CC(C#CC)OC=CC(=C)C**

bond,radicals formed,enthalpy of homolysis (eV)
C-O,C=C[CH]C#CC + C=C(C)C=C[O],1.442
C-H,C=C[C](C#CC)OC=CC(=C)C + [H] (hydrogen atom),3.274
C-C,[CH]=C (vinyl radical) + C=C(C)C=CO[CH]C#CC,3.770
C-H,[CH2]C(=C)C=COC(C#CC)C=C + [H] (hydrogen atom),3.940
C-H,[CH2]C#CC(C=C)OC=CC(=C)C + [H] (hydrogen atom),3.954
C-C,C=[C]C=COC(C#CC)C=C + [CH3] (methyl radical),4.053
C-O,C=CC([O])C#CC + [CH]=CC(=C)C,4.382
C-H,C=CC(C#CC)OC=[C]C(=C)C + [H] (hydrogen atom),4.522
C-C,C=C[CH]OC=CC(=C)C + [C]#CC,4.523
C-H,C=CC(C#CC)O[C]=CC(=C)C + [H] (hydrogen atom),4.727
C-H,C=[C]C(C#CC)OC=CC(=C)C + [H] (hydrogen atom),4.795
C-H,[CH]=CC(C#CC)OC=CC(=C)C + [H] (hydrogen atom),4.839
C-H,[CH]=C(C)C=COC(C#CC)C=C + [H] (hydrogen atom),4.891
C-C,[CH]=COC(C#CC)C=C + C=[C]C,4.968
C-C,[C]#CC(C=C)OC=CC(=C)C + [CH3] (methyl radical),5.479

**C=CC(C#CC)OC=CC(N)=O**

bond,radicals formed,enthalpy of homolysis (eV)
C-O,C=C[CH]C#CC + NC(=O)C=C[O],1.747
C-H,C=C[C](C#CC)OC=CC(N)=O + [H] (hydrogen atom),3.232
C-C,[CH]=C (vinyl radical) + CC#C[CH]OC=CC(N)=O,3.781
C-H,[CH2]C#CC(C=C)OC=CC(N)=O + [H] (hydrogen atom),3.961
C-N,C=CC(C#CC)OC=C[C]=O + [NH2] (amino radical),4.173
C-C,[CH]=COC(C#CC)C=C + N[C]=O,4.435
C-O,C=CC([O])C#CC + [CH]=CC(N)=O,4.467
C-C,C=C[CH]OC=CC(N)=O + [C]#CC,4.573
C-H,C=CC(C#CC)O[C]=CC(N)=O + [H] (hydrogen atom),4.693
N-H,C=CC(C#CC)OC=CC([NH])=O + [H] (hydrogen atom),4.781
C-H,C=[C]C(C#CC)OC=CC(N)=O + [H] (hydrogen atom),4.787
C-H,[CH]=CC(C#CC)OC=CC(N)=O + [H] (hydrogen atom),4.830
C-H,C=CC(C#CC)OC=[C]C(N)=O + [H] (hydrogen atom),4.849
C-C,[C]#CC(C=C)OC=CC(N)=O + [CH3] (methyl radical),5.485

**C=CC(C#CC)OC=CCCO**

bond,radicals formed,enthalpy of homolysis (eV)
C-O,C=C[CH]C#CC + [O]C=CCCO,1.689
C-C,[CH2]C=COC(C#CC)C=C + [CH2]O,3.175
C-H,C=C[C](C#CC)OC=CCCO + [H] (hydrogen atom),3.251
C-H,C=CC(C#CC)OC=C[CH]CO + [H] (hydrogen atom),3.753
C-C,[CH]=C (vinyl radical) + CC#C[CH]OC=CCCO,3.782
C-H,[CH2]C#CC(C=C)OC=CCCO + [H] (hydrogen atom),3.971
C-H,C=CC(C#CC)OC=CC[CH]O + [H] (hydrogen atom),4.093
C-O,[CH2]CC=COC(C#CC)C=C + [OH] (hydroxyl radical),4.201
C-O,C=CC([O])C#CC + [CH]=CCCO,4.435
C-C,[CH]=COC(C#CC)C=C + [CH2]CO,4.521
C-C,C=C[CH]OC=CCCO + [C]#CC,4.612
O-H,C=CC(C#CC)OC=CCC[O] + [H] (hydrogen atom),4.657
C-H,C=CC(C#CC)O[C]=CCCO + [H] (hydrogen atom),4.673
C-H,C=[C]C(C#CC)OC=CCCO + [H] (hydrogen atom),4.812
C-H,C=CC(C#CC)OC=[C]CCO + [H] (hydrogen atom),4.827
C-H,[CH]=CC(C#CC)OC=CCCO + [H] (hydrogen atom),4.837
C-C,[C]#CC(C=C)OC=CCCO + [CH3] (methyl radical),5.525

**C=CC(C#N)OC=COc1ccccc1**

bond,radicals formed,enthalpy of homolysis (eV)
C-O,C=C[CH]C#N + [O]C=COc1ccccc1,1.475
C-O,C=CC(C#N)OC=C[O] + [c]1ccccc1 (phenyl radical),3.123
C-O,[CH]=COC(C#N)C=C + [O]c1ccccc1 (phenoxy radical),3.342
C-H,C=C[C](C#N)OC=COc1ccccc1 + [H] (hydrogen atom),3.344
C-C,[CH]=C (vinyl radical) + N#C[CH]OC=COc1ccccc1,3.918
C-C,C=C[CH]OC=COc1ccccc1 + [C]#N,4.323
C-O,C=CC([O])C#N + [CH]=COc1ccccc1,4.392
C-H,C=CC(C#N)OC=[C]Oc1ccccc1 + [H] (hydrogen atom),4.667
C-H,C=[C]C(C#N)OC=COc1ccccc1 + [H] (hydrogen atom),4.819
C-H,C=CC(C#N)O[C]=COc1ccccc1 + [H] (hydrogen atom),4.836
C-H,[CH]=CC(C#N)OC=COc1ccccc1 + [H] (hydrogen atom),4.862
C-H,C=CC(C#N)OC=COc1c[c]ccc1 + [H] (hydrogen atom),4.890
C-H,C=CC(C#N)OC=COc1cc[c]cc1 + [H] (hydrogen atom),4.925
C-H,C=CC(C#N)OC=COc1[c]cccc1 + [H] (hydrogen atom),4.937

**C=CC(C)OC=CC#N**

bond,radicals formed,enthalpy of homolysis (eV)
C-O,C=C[CH]C + N#CC=C[O],2.249
C-C,C=C[CH]OC=CC#N + [CH3] (methyl radical),3.278
C-H,C=C[C](C)OC=CC#N + [H] (hydrogen atom),3.635
C-C,[CH]=C (vinyl radical) + C[CH]OC=CC#N,4.270
C-H,[CH2]C(C=C)OC=CC#N + [H] (hydrogen atom),4.483
C-O,C=CC(C)[O] + [CH]=CC#N,4.597
C-H,C=CC(C)OC=[C]C#N + [H] (hydrogen atom),4.655
C-H,C=[C]C(C)OC=CC#N + [H] (hydrogen atom),4.775
C-H,C=CC(C)O[C]=CC#N + [H] (hydrogen atom),4.786
C-H,[CH]=CC(C)OC=CC#N + [H] (hydrogen atom),4.843
C-C,[CH]=COC(C)C=C + [C]#N,5.856

**C=CC(C=C)OC=CCc1ccccc1**

bond,radicals formed,enthalpy of homolysis (eV)
C-O,C=C[CH]C=C + [O]C=CCc1ccccc1,1.614
C-H,C=C[C](C=C)OC=CCc1ccccc1 + [H] (hydrogen atom),3.348
C-C,[CH]=C (vinyl radical) + C=C[CH]OC=CCc1ccccc1,3.575
C-H,C=CC(C=C)OC=C[CH]c1ccccc1 + [H] (hydrogen atom),3.576
C-C,[CH2]C=COC(C=C)C=C + [c]1ccccc1 (phenyl radical),3.756
C-C,[CH]=COC(C=C)C=C + [CH2]c1ccccc1 (benzyl radical),3.927
C-O,C=CC([O])C=C + [CH]=CCc1ccccc1,4.401
C-H,C=CC(C=C)O[C]=CCc1ccccc1 + [H] (hydrogen atom),4.706
C-H,C=CC(C=C)OC=[C]Cc1ccccc1 + [H] (hydrogen atom),4.750
C-H,C=[C]C(C=C)OC=CCc1ccccc1 + [H] (hydrogen atom),4.782
C-H,[CH]=CC(C=C)OC=CCc1ccccc1 + [H] (hydrogen atom),4.826
C-H,C=CC(C=C)OC=CCc1c[c]ccc1 + [H] (hydrogen atom),4.868
C-H,C=CC(C=C)OC=CCc1[c]cccc1 + [H] (hydrogen atom),4.876
C-H,C=CC(C=C)OC=CCc1cc[c]cc1 + [H] (hydrogen atom),4.890

**C=CC(C=O)OC=CP(C)C**

bond,radicals formed,enthalpy of homolysis (eV)
C-O,C=C[CH]C=O + CP(C)C=C[O],1.734
C-C,C=C[CH]OC=CP(C)C + [CH]=O (formyl radical),2.838
C-P,C=CC(C=O)OC=C[P]C + [CH3] (methyl radical),3.075
C-H,C=C[C](C=O)OC=CP(C)C + [H] (hydrogen atom),3.350
C-P,[CH]=COC(C=C)C=O + C[P]C,3.798
C-C,[CH]=C (vinyl radical) + CP(C)C=CO[CH]C=O,3.809
C-H,C=CC([C]=O)OC=CP(C)C + [H] (hydrogen atom),3.903
C-H,[CH2]P(C)C=COC(C=C)C=O + [H] (hydrogen atom),4.242
C-H,C=CC(C=O)OC=[C]P(C)C + [H] (hydrogen atom),4.393
C-O,C=CC([O])C=O + [CH]=CP(C)C,4.394
C-H,C=CC(C=O)O[C]=CP(C)C + [H] (hydrogen atom),4.791
C-H,C=[C]C(C=O)OC=CP(C)C + [H] (hydrogen atom),4.817
C-H,[CH]=CC(C=O)OC=CP(C)C + [H] (hydrogen atom),4.882

**C=CC(CC#N)OC=C[N+](=O)[O-]**

bond,radicals formed,enthalpy of homolysis (eV)
C-O,C=C[CH]CC#N + [O]C=C[N+](=O)[O-],2.425
C-C,C=C[CH]OC=C[N+](=O)[O-] + [CH2]C#N,2.889
C-N,[CH]=COC(C=C)CC#N + O=[N+][O-],3.127
C-H,C=C[C](CC#N)OC=C[N+](=O)[O-] + [H] (hydrogen atom),3.751
C-H,C=CC([CH]C#N)OC=C[N+](=O)[O-] + [H] (hydrogen atom),4.117
C-C,[CH]=C (vinyl radical) + N#CC[CH]OC=C[N+](=O)[O-],4.360
C-O,C=CC([O])CC#N + [CH]=C[N+](=O)[O-],4.529
C-H,C=[C]C(CC#N)OC=C[N+](=O)[O-] + [H] (hydrogen atom),4.801
C-H,C=CC(CC#N)O[C]=C[N+](=O)[O-] + [H] (hydrogen atom),4.813
C-H,[CH]=CC(CC#N)OC=C[N+](=O)[O-] + [H] (hydrogen atom),4.848
C-H,C=CC(CC#N)OC=[C][N+](=O)[O-] + [H] (hydrogen atom),5.067
C-C,[CH2]C(C=C)OC=C[N+](=O)[O-] + [C]#N,5.196